# Proton affinities of CCC(C)N (calculated, isolated molecules, 298.15 K, machine-learned potential, ±0.4 kcal/mol)

ion formed	atom	proton affinity (kcal/mol)
CCC(C)[NH3+]	N	221.9